# Deprotonation enthalpy by substituent, computed (isolated molecules, 298.15 K, from a machine-learned potential, ±0.5 kcal/mol)

substituent,molecule,product,deprotonation enthalpy (kcal/mol)
acetyl,CC(=O)NC(=S)NOC(F)(F)F,CC(=O)NC(=S)[N-]OC(F)(F)F,317.7
cyanomethyl,N#CCNC(=S)NOC(F)(F)F,N#CCNC(=S)[N-]OC(F)(F)F,318.7
methoxycarbonyl,COC(=O)NC(=S)NOC(F)(F)F,COC(=O)NC(=S)[N-]OC(F)(F)F,322.6
propynyl,CC#CNC(=S)NOC(F)(F)F,CC#CNC(=S)[N-]OC(F)(F)F,323.0
aminomethyl,NCNC(=S)NOC(F)(F)F,NCNC(=S)[N-]OC(F)(F)F,326.2
H,NC(=S)NOC(F)(F)F,NC(=S)[N-]OC(F)(F)F,326.3
isopropyl,CC(C)NC(=S)NOC(F)(F)F,CC(C)NC(=S)[N-]OC(F)(F)F,329.8
methyl,CNC(=S)NOC(F)(F)F,CNC(=S)[N-]OC(F)(F)F,330.3